# Electron affinities of radicals (computed, isolated molecules, 298.15 K, ±0.019 eV)

radical: anion; electron affinity (eV)
O=C[CH]CCC=O: O=C[CH-]CCC=O; 2.072